Heats of reaction, calculated (isolated molecules, 298.15 K, machine-learned potential, ±3 kJ/mol):

{"reaction": "CC(=O)C(O)C(C)O + CO (methanol) ⇌ COC(C)(O)C(O)C(C)O", "delta_h_kj_per_mol": -21.5}
{"reaction": "CC(=O)C(O)C(C)O + O (water) ⇌ CC(O)C(O)C(C)(O)O", "delta_h_kj_per_mol": -30.0}
{"reaction": "CC(=O)C(O)C(C)O + ClCl (chlorine) ⇌ CC(=O)C(O)(Cl)C(C)O + Cl (hydrogen chloride)", "delta_h_kj_per_mol": -134.3}
{"reaction": "CC(=O)C(O)C(C)O ⇌ CC(=O)C(O)C(C)=O + [H][H] (hydrogen)", "delta_h_kj_per_mol": 68.9}
{"reaction": "NCCC(=O)CC(=O)O + C (methane) ⇌ CC(=O)CCN + CC(=O)O (acetic acid)", "delta_h_kj_per_mol": -0.4}
{"reaction": "NCCC(=O)CC(=O)O + CO (methanol) ⇌ COC(O)(CCN)CC(=O)O", "delta_h_kj_per_mol": -38.6}
{"reaction": "NCCC(=O)CC(=O)O + CN (methylamine) ⇌ CNC(=O)CC(=O)CCN + O (water)", "delta_h_kj_per_mol": -37.1}
{"reaction": "NCCC(=O)CC(=O)O + CO (methanol) ⇌ COC(=O)CC(=O)CCN + O (water)", "delta_h_kj_per_mol": -20.4}
{"reaction": "CC(=O)OC(C)Cl + C (methane) ⇌ CC (ethane) + CC(Cl)OC=O", "delta_h_kj_per_mol": 49.1}
{"reaction": "CC(=O)OC(C)Cl + ClCl (chlorine) ⇌ CC(Cl)OC(=O)CCl + Cl (hydrogen chloride)", "delta_h_kj_per_mol": -93.9}
{"reaction": "CC(=O)OC(C)Cl ⇌ C=COC(C)=O (vinyl acetate) + Cl (hydrogen chloride)", "delta_h_kj_per_mol": 72.7}
{"reaction": "CC(=O)OC(C)Cl + O (water) ⇌ CC(=O)OC(C)O + Cl (hydrogen chloride)", "delta_h_kj_per_mol": -14.4}
{"reaction": "C=CCOCBr + ClCl (chlorine) ⇌ C=CCOC(Cl)Br + Cl (hydrogen chloride)", "delta_h_kj_per_mol": -114.1}
{"reaction": "C=CCOCBr + N (ammonia) ⇌ C=CCOCN + Br (hydrogen bromide)", "delta_h_kj_per_mol": 8.0}
{"reaction": "C=CCOCBr + Cl (hydrogen chloride) ⇌ CC(Cl)COCBr", "delta_h_kj_per_mol": -73.1}
{"reaction": "C=CCOCBr + C (methane) ⇌ C=C (ethylene) + CCOCBr", "delta_h_kj_per_mol": 16.1}
{"reaction": "C#Cc1cocc1C + O[N+](=O)[O-] (nitric acid) ⇌ C#Cc1c(C)coc1[N+](=O)[O-] + O (water)", "delta_h_kj_per_mol": -98.6}
{"reaction": "C#Cc1cocc1C + [H][H] (hydrogen) ⇌ C=Cc1cocc1C", "delta_h_kj_per_mol": -168.9}
{"reaction": "C#Cc1cocc1C + ClCl (chlorine) ⇌ C#Cc1cocc1CCl + Cl (hydrogen chloride)", "delta_h_kj_per_mol": -109.1}
{"reaction": "CN(C)COCCc1ccccc1 + O[N+](=O)[O-] (nitric acid) ⇌ CN(C)COCCc1cccc([N+](=O)[O-])c1 + O (water)", "delta_h_kj_per_mol": -128.2}
{"reaction": "CN(C)COCCc1ccccc1 + ClCl (chlorine) ⇌ CN(CCl)COCCc1ccccc1 + Cl (hydrogen chloride)", "delta_h_kj_per_mol": -134.4}
{"reaction": "CN(C)COCCc1ccccc1 + C (methane) ⇌ CCc1ccccc1 (ethylbenzene) + COCN(C)C", "delta_h_kj_per_mol": 27.0}
{"reaction": "CN(C)COCCc1ccccc1 + C (methane) ⇌ CCOCN(C)C + Cc1ccccc1 (toluene)", "delta_h_kj_per_mol": 13.9}
{"reaction": "C=CC(O)C(=O)OCCl + O (water) ⇌ C=CC(O)C(=O)OCO + Cl (hydrogen chloride)", "delta_h_kj_per_mol": -15.9}
{"reaction": "C=CC(O)C(=O)OCCl + [H][H] (hydrogen) ⇌ CCC(O)C(=O)OCCl", "delta_h_kj_per_mol": -138.8}
{"reaction": "C=CC(O)C(=O)OCCl + Br (hydrogen bromide) ⇌ CC(Br)C(O)C(=O)OCCl", "delta_h_kj_per_mol": -86.0}
{"reaction": "C=CC(O)C(=O)OCCl + C (methane) ⇌ C=CCO (allyl alcohol) + CC(=O)OCCl", "delta_h_kj_per_mol": 21.4}
{"reaction": "C#CCC=CS + C (methane) ⇌ C#CCC (ethylacetylene) + C=CS", "delta_h_kj_per_mol": 16.6}
{"reaction": "C#CCC=CS + Br (hydrogen bromide) ⇌ C#CCC(Br)CS", "delta_h_kj_per_mol": -73.7}
{"reaction": "C#CCC=CS + ClCl (chlorine) ⇌ C#CC(Cl)C=CS + Cl (hydrogen chloride)", "delta_h_kj_per_mol": -108.8}
{"reaction": "C#CCC=CS + C=CC=C (1,3-butadiene) ⇌ C#CCC1CC=CCC1S", "delta_h_kj_per_mol": -173.6}
{"reaction": "COC(=O)OCc1ccncc1 + O (water) ⇌ COC(=O)O + OCc1ccncc1", "delta_h_kj_per_mol": 14.3}
{"reaction": "COC(=O)OCc1ccncc1 + ClCl (chlorine) ⇌ COC(=O)OCc1ccncc1Cl + Cl (hydrogen chloride)", "delta_h_kj_per_mol": -121.4}
{"reaction": "COC(=O)OCc1ccncc1 + ClCl (chlorine) ⇌ COC(=O)OCc1ccnc(Cl)c1 + Cl (hydrogen chloride)", "delta_h_kj_per_mol": -128.2}
{"reaction": "COC(=O)OCc1ccncc1 + O[N+](=O)[O-] (nitric acid) ⇌ COC(=O)OCc1ccnc([N+](=O)[O-])c1 + O (water)", "delta_h_kj_per_mol": -119.3}
{"reaction": "CN(C)C(=S)CCN + C (methane) ⇌ CC(=S)N(C)C + CCN (ethylamine)", "delta_h_kj_per_mol": 15.4}
{"reaction": "CN(C)C(=S)CCN + ClCl (chlorine) ⇌ CN(C)C(=S)C(Cl)CN + Cl (hydrogen chloride)", "delta_h_kj_per_mol": -117.3}
{"reaction": "CN(C)C(=S)CCN + C (methane) ⇌ CCCN + CN(C)C=S", "delta_h_kj_per_mol": 23.6}
{"reaction": "CN(C)C(=S)CCN + ClCl (chlorine) ⇌ CN(CCl)C(=S)CCN + Cl (hydrogen chloride)", "delta_h_kj_per_mol": -125.5}
{"reaction": "OCc1cccc(Cl)n1 + O[N+](=O)[O-] (nitric acid) ⇌ O=[N+]([O-])c1cc(Cl)nc(CO)c1 + O (water)", "delta_h_kj_per_mol": -109.5}
{"reaction": "OCc1cccc(Cl)n1 + O[N+](=O)[O-] (nitric acid) ⇌ O=[N+]([O-])c1ccc(Cl)nc1CO + O (water)", "delta_h_kj_per_mol": -106.7}
{"reaction": "OCc1cccc(Cl)n1 + ClCl (chlorine) ⇌ OC(Cl)c1cccc(Cl)n1 + Cl (hydrogen chloride)", "delta_h_kj_per_mol": -138.4}
{"reaction": "OCc1cccc(Cl)n1 + ClCl (chlorine) ⇌ OCc1nc(Cl)ccc1Cl + Cl (hydrogen chloride)", "delta_h_kj_per_mol": -117.8}
{"reaction": "COC(=O)CN=C(CC(F)F)OC + ClCl (chlorine) ⇌ COC(=O)CN=C(CC(F)(F)Cl)OC + Cl (hydrogen chloride)", "delta_h_kj_per_mol": -118.0}
{"reaction": "COC(=O)CN=C(CC(F)F)OC + C (methane) ⇌ CC(F)F + COC(=O)CN=C(C)OC", "delta_h_kj_per_mol": 1.8}
{"reaction": "COC(=O)CN=C(CC(F)F)OC + [H][H] (hydrogen) ⇌ COC(=O)CNC(CC(F)F)OC", "delta_h_kj_per_mol": -64.1}
{"reaction": "COC(=O)CN=C(CC(F)F)OC + C (methane) ⇌ CN=C(CC(F)F)OC + COC(C)=O (methyl acetate)", "delta_h_kj_per_mol": 13.5}